**Calculated reaction thermochemistry (isolated molecules, 298.15 K, machine-learned potential, ±0.6 kcal/mol)**

reaction	type	reaction enthalpy (kcal/mol)	ΔG (kcal/mol)	log10 K
SC=C=CCS + bromine, BrBr -> SC=C(Br)C(Br)CS	addition of bromine to the C=C bond	-42.4	-29.9	21.9
SC=C=CCS + hydrogen bromide, Br -> SCC=C(Br)CS	addition of hydrogen bromide to the C=C bond	-28.3	-17.0	12.5
SC=C=CCS + hydrogen bromide, Br -> SCC=CC(S)Br	addition of hydrogen bromide to the C=C bond	-26.3	-15.2	11.1
SC=C=CCS + hydrogen chloride, Cl -> SCC=C(Cl)CS	addition of hydrogen chloride to the C=C bond	-27.1	-16.0	11.7
CC#CCC(N)=O + chlorine, ClCl -> CC#CC(Cl)C(N)=O + hydrogen chloride, Cl	chlorination of a saturated carbon	-23.3	-22.8	16.7
CC#CCC(N)=O + water, O -> CC#CCC(=O)O + ammonia, N	hydrolysis of the C(=O)-N bond	3.7	3.8	-2.8
CC#CCC(N)=O + hydrogen, [H][H] -> CC=CCC(N)=O	hydrogenation of the C#C bond to C=C	-38.2	-28.6	21.0
CC#CCC(N)=O + methane, C -> propyne, C#CC + CCC(N)=O	exchange of groups with methane	6.4	5.5	-4.1
COCN(C)C(=O)CS + methane, C -> COCN(C)C(C)=O + methanethiol, CS	exchange of groups with methane	2.1	-0.1	0.1
COCN(C)C(=O)CS + water, O -> CNCOC + O=C(O)CS	hydrolysis of the C(=O)-N bond	6.3	4.7	-3.4
COCN(C)C(=O)CS + chlorine, ClCl -> COCN(C)C(=O)C(S)Cl + hydrogen chloride, Cl	chlorination of a saturated carbon	-25.3	-24.8	18.2
COCN(C)C(=O)CS + methane, C -> CCS + COCN(C)C=O	exchange of groups with methane	4.8	2.4	-1.7
Nc1cnccc1CO + chlorine, ClCl -> Nc1cnccc1C(O)Cl + hydrogen chloride, Cl	chlorination of a saturated carbon	-33.0	-32.0	23.4
Nc1cnccc1CO + chlorine, ClCl -> Nc1cnc(Cl)cc1CO + hydrogen chloride, Cl	chlorination of the aromatic ring	-30.5	-30.0	22.0
Nc1cnccc1CO + chlorine, ClCl -> Nc1c(CO)ccnc1Cl + hydrogen chloride, Cl	chlorination of the aromatic ring	-32.5	-31.8	23.3
Nc1cnccc1CO + nitric acid, O[N+](=O)[O-] -> Nc1cncc([N+](=O)[O-])c1CO + water, O	nitration of the aromatic ring with nitric acid	-26.7	-25.5	18.7
N#CCC(CN)C(=O)O + methane, C -> acetic acid, CC(=O)O + N#CCCCN	exchange of groups with methane	2.5	-1.1	0.8
N#CCC(CN)C(=O)O + chlorine, ClCl -> N#CCC(Cl)(CN)C(=O)O + hydrogen chloride, Cl	chlorination of a saturated carbon	-29.0	-28.0	20.5
N#CCC(CN)C(=O)O -> N#CCCCN + carbon dioxide, O=C=O	loss of carbon dioxide	-6.6	-18.2	13.4
N#CCC(CN)C(=O)O + methane, C -> acetonitrile, CC#N + CC(CN)C(=O)O	exchange of groups with methane	0.6	-0.7	0.5
FC(F)C1CCNCC1 + chlorine, ClCl -> FC(F)C1CCNC(Cl)C1 + hydrogen chloride, Cl	chlorination of a saturated carbon	-36.1	-35.6	26.1
FC(F)C1CCNCC1 + chlorine, ClCl -> FC(F)C1CCNCC1Cl + hydrogen chloride, Cl	chlorination of a saturated carbon	-30.8	-30.0	22.0
FC(F)C1CCNCC1 + methane, C -> CC1CCNCC1 + FCF	exchange of groups with methane	9.4	7.7	-5.6
CC(CO)CO + methane, C -> ethane, CC + OCCCO	exchange of groups with methane	4.2	3.4	-2.5
CC(CO)CO -> C=C(C)CO + water, O	loss of water	8.3	-3.2	2.4
CC(CO)CO -> CC(C=O)CO + hydrogen, [H][H]	loss of hydrogen from the alcohol	16.9	8.3	-6.1
CC(CO)CO + chlorine, ClCl -> CC(Cl)(CO)CO + hydrogen chloride, Cl	chlorination of a saturated carbon	-33.3	-32.0	23.4
O=C1CCC1C1CO1 + methylamine, CN -> CN=C1CCC1C1CO1 + water, O	imine formation with methylamine	-1.4	-0.2	0.1
O=C1CCC1C1CO1 + chlorine, ClCl -> O=C1CCC1C1OC1Cl + hydrogen chloride, Cl	chlorination of a saturated carbon	-30.6	-30.2	22.1
O=C1CCC1C1CO1 + methanol, CO -> COC1(O)CCC1C1CO1	addition of methanol to the carbonyl group	-10.2	3.5	-2.6
O=C1CCC1C1CO1 + hydrogen, [H][H] -> OC1CCC1C1CO1	hydrogenation of the C=O bond	-14.2	-5.2	3.8